Conformers (calculated, isolated molecules, atoms numbered as in the SMILES, hydrogens last, ±0.1 kcal/mol):

C#CC[C@@H]1C(=O)N[C@H]1c1ccc(C#N)cc1

conformer  shape                                 relative energy (kcal/mol)
1          C2-C3-C4-C5 167°; N7-C8-C9-C10 -158°  0.00
2          C2-C3-C4-C5 54°; N7-C8-C9-C10 28°     0.31

C#CC[C@@H]1C(=O)N[C@@H]1c1ccc(Cl)cc1

conformer  shape                                relative energy (kcal/mol)
1          C2-C3-C4-C5 178°; N7-C8-C9-C10 -20°  0.00
2          C2-C3-C4-C5 -79°; N7-C8-C9-C10 -16°  1.81
3          C2-C3-C4-C5 38°; N7-C8-C9-C10 177°   2.11
4          C2-C3-C4-C5 40°; N7-C8-C9-C10 -1°    2.13

C#CC[C@@H]1C(=O)N[C@H]1c1ccc(Cl)cc1

conformer  shape                               relative energy (kcal/mol)
1          C2-C3-C4-C5 168°; N7-C8-C9-C10 23°  0.00
2          C2-C3-C4-C5 54°; N7-C8-C9-C10 28°   0.26